Computed reaction energies (isolated molecules, 298.15 K, ±0.9 kcal/mol):

reaction: ΔH (kcal/mol) | Gibbs energy of reaction (kcal/mol)
- Nc1ccc(C(N)C(=O)NCCO)cc1 + chlorine, ClCl -> Nc1ccc(C(N)C(=O)NCC(O)Cl)cc1 + hydrogen chloride, Cl: -33.1 | -32.7
- Nc1ccc(C(N)C(=O)NCCO)cc1 + chlorine, ClCl -> Nc1ccc(C(N)C(=O)NC(Cl)CO)cc1 + hydrogen chloride, Cl: -31.4 | -30.9
- Nc1ccc(C(N)C(=O)NCCO)cc1 + chlorine, ClCl -> Nc1ccc(C(N)C(=O)NCCO)cc1Cl + hydrogen chloride, Cl: -30.5 | -29.5
- Nc1ccc(C(N)C(=O)NCCO)cc1 + chlorine, ClCl -> Nc1ccc(C(N)C(=O)NCCO)c(Cl)c1 + hydrogen chloride, Cl: -28.9 | -28.3